## Conformers, computed (gas phase, atoms numbered as in the SMILES, hydrogens last, ±0.4 kJ/mol)

### C[Si](C)(C)[C@H](Cl)CC(F)(F)F

conformer: shape, energy above the lowest (kJ/mol)
1: C1-Si2-C5-Cl6 -176°; Si2-C5-C7-C8 -164°; C5-C7-C8-F9 -66°, 0.00
2: C1-Si2-C5-Cl6 77°; Si2-C5-C7-C8 -64°; C5-C7-C8-F9 -47°, 2.72
3: C1-Si2-C5-Cl6 -66°; Si2-C5-C7-C8 52°; C5-C7-C8-F9 54°, 5.56

### C[Si](C)(C)[C@H](Cl)Cc1ccc(Cl)cc1

1: C1-Si2-C5-Cl6 -166°; Si2-C5-C7-C8 -62°; C5-C7-C8-C9 116°, 0.00
2: C1-Si2-C5-Cl6 -57°; Si2-C5-C7-C8 -173°; C5-C7-C8-C9 -97°, 0.85
3: C1-Si2-C5-Cl6 180°; Si2-C5-C7-C8 49°; C5-C7-C8-C9 73°, 1.55

### C[Si](C)(C)[C@H](Cl)Cc1ccc([N+](=O)[O-])cc1

1: C1-Si2-C5-Cl6 65°; Si2-C5-C7-C8 -173°; C5-C7-C8-C9 -98°; C10-C11-N12-O13 0°, 0.00
2: C1-Si2-C5-Cl6 -48°; Si2-C5-C7-C8 -62°; C5-C7-C8-C9 -62°; C10-C11-N12-O13 0°, 0.98
3: C1-Si2-C5-Cl6 179°; Si2-C5-C7-C8 50°; C5-C7-C8-C9 -106°; C10-C11-N12-O13 1°, 1.82
4: C1-Si2-C5-Cl6 -179°; Si2-C5-C7-C8 -178°; C5-C7-C8-C9 21°; C10-C11-N12-O13 0°, 4.93

### C[Si](C)(C)C[C@H](Cl)C(N)=O

1: C1-Si2-C5-C6 43°; Si2-C5-C6-Cl7 -176°; C5-C6-C8-N9 89°; C6-C8-N9-H23 178°, 0.00
2: C1-Si2-C5-C6 87°; Si2-C5-C6-Cl7 -63°; C5-C6-C8-N9 104°; C6-C8-N9-H23 12°, 4.01
3: C1-Si2-C5-C6 -89°; Si2-C5-C6-Cl7 58°; C5-C6-C8-N9 145°; C6-C8-N9-H23 -179°, 4.45
4: C1-Si2-C5-C6 -173°; Si2-C5-C6-Cl7 -164°; C5-C6-C8-N9 -162°; C6-C8-N9-H23 -168°, 8.75

### C[Si](C)(C)C[C@H](Cl)C1CCC1

1: C1-Si2-C5-C6 -35°; Si2-C5-C6-Cl7 -61°; C5-C6-C8-C9 -68°, 0.00
2: C1-Si2-C5-C6 159°; Si2-C5-C6-Cl7 -173°; C5-C6-C8-C9 171°, 2.94
3: C1-Si2-C5-C6 -154°; Si2-C5-C6-Cl7 -60°; C5-C6-C8-C9 65°, 2.97
4: C1-Si2-C5-C6 -35°; Si2-C5-C6-Cl7 -60°; C5-C6-C8-C9 52°, 6.63
5: C1-Si2-C5-C6 -35°; Si2-C5-C6-Cl7 -60°; C5-C6-C8-C9 49°, 8.71

### C[Si](C)(C)C[C@H](Cl)C=O

1: C1-Si2-C5-C6 43°; Si2-C5-C6-Cl7 -177°; C5-C6-C8-O9 -109°, 0.00
2: C1-Si2-C5-C6 -155°; Si2-C5-C6-Cl7 -62°; C5-C6-C8-O9 -104°, 0.60
3: C1-Si2-C5-C6 -36°; Si2-C5-C6-Cl7 -62°; C5-C6-C8-O9 -13°, 2.33
4: C1-Si2-C5-C6 -89°; Si2-C5-C6-Cl7 52°; C5-C6-C8-O9 -22°, 2.92
5: C1-Si2-C5-C6 -55°; Si2-C5-C6-Cl7 -162°; C5-C6-C8-O9 3°, 2.93